Bond dissociation enthalpies, computed (gas phase, 298.15 K, machine-learned potential, ±2 kJ/mol)

C=CCOC(=O)OCc1ccc(C)cc1

| bond | radicals formed | bond dissociation enthalpy (kJ/mol) |
| --- | --- | --- |
| C-H | C=CCOC(=O)OCc1[c]cc(C)cc1 + hydrogen atom ([H]) | 472 |
| C-H | C=CCOC(=O)OCc1c[c]c(C)cc1 + hydrogen atom ([H]) | 471 |
| C-H | [CH]=CCOC(=O)OCc1ccc(C)cc1 + hydrogen atom ([H]) | 465 |
| C-H | C=[C]COC(=O)OCc1ccc(C)cc1 + hydrogen atom ([H]) | 459 |
| C-C | C=CCOC(=O)OCc1cc[c]cc1 + methyl radical ([CH3]) | 432 |
| C-C | [CH2]OC(=O)OCC=C + Cc1cc[c]cc1 | 430 |
| C-O | C=CCO[C]=O + Cc1ccc(C[O])cc1 | 428 |
| C-O | C=CC[O] + Cc1ccc(CO[C]=O)cc1 | 426 |
| C-C | vinyl radical ([CH]=C) + [CH2]OC(=O)OCc1ccc(C)cc1 | 417 |
| C-H | [CH2]c1ccc(COC(=O)OCC=C)cc1 + hydrogen atom ([H]) | 375 |
| C-H | C=CCOC(=O)O[CH]c1ccc(C)cc1 + hydrogen atom ([H]) | 362 |
| C-H | C=C[CH]OC(=O)OCc1ccc(C)cc1 + hydrogen atom ([H]) | 348 |
| C-O | C=CCOC([O])=O + [CH2]c1ccc(C)cc1 | 321 |
| C-O | allyl radical ([CH2]C=C) + Cc1ccc(COC([O])=O)cc1 | 310 |

CC#CCOC(=O)OCC

| bond | radicals formed | bond dissociation enthalpy (kJ/mol) |
| --- | --- | --- |
| C-C | methyl radical ([CH3]) + [C]#CCOC(=O)OCC | 529 |
| C-C | [C]#CC + [CH2]OC(=O)OCC | 507 |
| C-H | [CH2]COC(=O)OCC#CC + hydrogen atom ([H]) | 431 |
| C-O | CC#CCO[C]=O + CC[O] | 428 |
| C-O | CC#CC[O] + CCO[C]=O | 426 |
| C-H | CC#CCOC(=O)O[CH]C + hydrogen atom ([H]) | 411 |
| C-H | [CH2]C#CCOC(=O)OCC + hydrogen atom ([H]) | 382 |
| C-C | [CH2]OC(=O)OCC#CC + methyl radical ([CH3]) | 380 |
| C-O | CC#CCOC([O])=O + ethyl radical ([CH2]C) | 377 |
| C-H | CC#C[CH]OC(=O)OCC + hydrogen atom ([H]) | 366 |
| C-O | [CH2]C#CC + CCOC([O])=O | 313 |

CC#CCOC(=O)OCC=O

| bond | radicals formed | bond dissociation enthalpy (kJ/mol) |
| --- | --- | --- |
| C-C | methyl radical ([CH3]) + [C]#CCOC(=O)OCC=O | 530 |
| C-C | [C]#CC + [CH2]OC(=O)OCC=O | 509 |
| C-O | CC#CC[O] + O=[C]OCC=O | 434 |
| C-O | CC#CCO[C]=O + [O]CC=O | 426 |
| C-H | [CH2]C#CCOC(=O)OCC=O + hydrogen atom ([H]) | 383 |
| C-H | CC#CCOC(=O)OC[C]=O + hydrogen atom ([H]) | 375 |
| C-H | CC#C[CH]OC(=O)OCC=O + hydrogen atom ([H]) | 371 |
| C-H | CC#CCOC(=O)O[CH]C=O + hydrogen atom ([H]) | 370 |
| C-C | [CH2]OC(=O)OCC#CC + formyl radical ([CH]=O) | 340 |
| C-O | CC#CCOC([O])=O + [CH2]C=O | 336 |
| C-O | [CH2]C#CC + [O]C(=O)OCC=O | 320 |

CC#CCOC(=O)OCCC(C)=O

| bond | radicals formed | bond dissociation enthalpy (kJ/mol) |
| --- | --- | --- |
| C-C | methyl radical ([CH3]) + [C]#CCOC(=O)OCCC(C)=O | 527 |
| C-C | [C]#CC + [CH2]OC(=O)OCCC(C)=O | 506 |
| C-O | CC#CCO[C]=O + CC(=O)CC[O] | 427 |
| C-O | CC#CC[O] + CC(=O)CCO[C]=O | 426 |
| C-H | CC#CCOC(=O)O[CH]CC(C)=O + hydrogen atom ([H]) | 412 |
| C-H | [CH2]C(=O)CCOC(=O)OCC#CC + hydrogen atom ([H]) | 401 |
| C-H | CC#CCOC(=O)OC[CH]C(C)=O + hydrogen atom ([H]) | 392 |
| C-H | [CH2]C#CCOC(=O)OCCC(C)=O + hydrogen atom ([H]) | 383 |
| C-O | CC#CCOC([O])=O + [CH2]CC(C)=O | 374 |
| C-H | CC#C[CH]OC(=O)OCCC(C)=O + hydrogen atom ([H]) | 366 |
| C-C | CC#CCOC(=O)OCC[C]=O + methyl radical ([CH3]) | 355 |
| C-C | [CH2]OC(=O)OCC#CC + [CH2]C(C)=O | 352 |
| C-C | [CH2]COC(=O)OCC#CC + acetyl radical (C[C]=O) | 352 |
| C-O | [CH2]C#CC + CC(=O)CCOC([O])=O | 313 |

CC#CCOC(=O)OC[SiH3]

| bond | radicals formed | bond dissociation enthalpy (kJ/mol) |
| --- | --- | --- |
| C-C | methyl radical ([CH3]) + [C]#CCOC(=O)OC[SiH3] | 530 |
| C-C | [C]#CC + [CH2]OC(=O)OC[SiH3] | 508 |
| C-O | CC#CC[O] + O=[C]OC[SiH3] | 426 |
| C-O | CC#CCO[C]=O + [O]C[SiH3] | 395 |
| C-H | CC#CCOC(=O)O[CH][SiH3] + hydrogen atom ([H]) | 392 |
| Si-H | CC#CCOC(=O)OC[SiH2] + hydrogen atom ([H]) | 388 |
| C-H | [CH2]C#CCOC(=O)OC[SiH3] + hydrogen atom ([H]) | 382 |
| C-H | CC#C[CH]OC(=O)OC[SiH3] + hydrogen atom ([H]) | 366 |
| C-O | CC#CCOC([O])=O + [CH2][SiH3] | 345 |
| C-Si | [CH2]OC(=O)OCC#CC + [SiH3] | 342 |
| C-O | [CH2]C#CC + [O]C(=O)OC[SiH3] | 314 |

CC#CCOC(=O)OCc1ccccc1

| bond | radicals formed | bond dissociation enthalpy (kJ/mol) |
| --- | --- | --- |
| C-C | methyl radical ([CH3]) + [C]#CCOC(=O)OCc1ccccc1 | 529 |
| C-C | [C]#CC + [CH2]OC(=O)OCc1ccccc1 | 507 |
| C-H | CC#CCOC(=O)OCc1[c]cccc1 + hydrogen atom ([H]) | 472 |
| C-H | CC#CCOC(=O)OCc1cc[c]cc1 + hydrogen atom ([H]) | 472 |
| C-H | CC#CCOC(=O)OCc1c[c]ccc1 + hydrogen atom ([H]) | 472 |
| C-C | [CH2]OC(=O)OCC#CC + phenyl radical ([c]1ccccc1) | 428 |
| C-O | CC#CCO[C]=O + [O]Cc1ccccc1 | 427 |
| C-O | CC#CC[O] + O=[C]OCc1ccccc1 | 426 |
| C-H | [CH2]C#CCOC(=O)OCc1ccccc1 + hydrogen atom ([H]) | 383 |
| C-H | CC#C[CH]OC(=O)OCc1ccccc1 + hydrogen atom ([H]) | 366 |
| C-H | CC#CCOC(=O)O[CH]c1ccccc1 + hydrogen atom ([H]) | 362 |
| C-O | CC#CCOC([O])=O + benzyl radical ([CH2]c1ccccc1) | 322 |
| C-O | [CH2]C#CC + [O]C(=O)OCc1ccccc1 | 314 |

CC(=O)CCOC(=O)OCOC(C)=O

| bond | radicals formed | bond dissociation enthalpy (kJ/mol) |
| --- | --- | --- |
| C-O | CC(=O)CC[O] + CC(=O)OCO[C]=O | 430 |
| C-H | CC(=O)CCOC(=O)O[CH]OC(C)=O + hydrogen atom ([H]) | 424 |
| C-H | CC(=O)C[CH]OC(=O)OCOC(C)=O + hydrogen atom ([H]) | 415 |
| C-O | CC(=O)CCO[C]=O + CC(=O)OC[O] | 413 |
| C-H | [CH2]C(=O)OCOC(=O)OCCC(C)=O + hydrogen atom ([H]) | 412 |
| C-H | [CH2]C(=O)CCOC(=O)OCOC(C)=O + hydrogen atom ([H]) | 405 |
| C-O | CC(=O)CCOC(=O)OC[O] + acetyl radical (C[C]=O) | 402 |
| C-C | CC(=O)CCOC(=O)OCO[C]=O + methyl radical ([CH3]) | 399 |
| C-H | CC(=O)[CH]COC(=O)OCOC(C)=O + hydrogen atom ([H]) | 393 |
| C-O | CC(=O)CCOC([O])=O + [CH2]OC(C)=O | 378 |
| C-O | [CH2]CC(C)=O + CC(=O)OCOC([O])=O | 378 |
| C-O | [CH2]OC(=O)OCCC(C)=O + CC([O])=O | 376 |
| C-C | methyl radical ([CH3]) + CC(=O)OCOC(=O)OCC[C]=O | 357 |
| C-C | [CH2]C(C)=O + [CH2]OC(=O)OCOC(C)=O | 354 |
| C-C | acetyl radical (C[C]=O) + [CH2]COC(=O)OCOC(C)=O | 353 |

CC(=O)COC(=O)OCBr

| bond | radicals formed | bond dissociation enthalpy (kJ/mol) |
| --- | --- | --- |
| C-O | CC(=O)C[O] + O=[C]OCBr | 427 |
| C-H | CC(=O)COC(=O)O[CH]Br + hydrogen atom ([H]) | 420 |
| C-O | CC(=O)CO[C]=O + [O]CBr | 417 |
| C-H | [CH2]C(=O)COC(=O)OCBr + hydrogen atom ([H]) | 403 |
| C-H | CC(=O)[CH]OC(=O)OCBr + hydrogen atom ([H]) | 387 |
| C-O | CC(=O)COC([O])=O + [CH2]Br | 368 |
| C-C | methyl radical ([CH3]) + O=[C]COC(=O)OCBr | 362 |
| C-O | [CH2]C(C)=O + [O]C(=O)OCBr | 351 |
| C-C | acetyl radical (C[C]=O) + [CH2]OC(=O)OCBr | 344 |
| C-Br | [CH2]OC(=O)OCC(C)=O + bromine atom ([Br]) | 287 |